# Calculated effects of one substituent (isolated molecules, 298.15 K, ±2 kJ/mol)

## Bond dissociation enthalpy

substituent,molecule,product,bond dissociation enthalpy (kJ/mol)
acetamido,CC(=O)Nc1nccc(N(C)C)n1,CC(=O)Nc1nc[c]c(N(C)C)n1 + [H],477
chloro,CN(C)c1ccnc(Cl)n1,CN(C)c1[c]cnc(Cl)n1 + [H],475
ethyl,CCc1nccc(N(C)C)n1,CCc1nc[c]c(N(C)C)n1 + [H],471
acetyl,CC(=O)c1nccc(N(C)C)n1,CC(=O)c1nc[c]c(N(C)C)n1 + [H],471
carboxy,CN(C)c1ccnc(C(=O)O)n1,CN(C)c1[c]cnc(C(=O)O)n1 + [H],473
carbamoyl,CN(C)c1ccnc(C(N)=O)n1,CN(C)c1[c]cnc(C(N)=O)n1 + [H],472
mercapto,CN(C)c1ccnc(S)n1,CN(C)c1[c]cnc(S)n1 + [H],474
chloromethyl,CN(C)c1ccnc(CCl)n1,CN(C)c1[c]cnc(CCl)n1 + [H],472
methylthio,CSc1nccc(N(C)C)n1,CSc1nc[c]c(N(C)C)n1 + [H],473
2-thienyl,CN(C)c1ccnc(-c2cccs2)n1,CN(C)c1[c]cnc(-c2cccs2)n1 + [H],473
formyl,CN(C)c1ccnc(C=O)n1,CN(C)c1[c]cnc(C=O)n1 + [H],471
cyano,CN(C)c1ccnc(C#N)n1,CN(C)c1[c]cnc(C#N)n1 + [H],472

substituent,molecule,product,bond dissociation enthalpy (kJ/mol)
hydroxymethyl,O=C(CCO)NCC(F)(F)F,O=C(CCO)[N]CC(F)(F)F + [H],460
tert-butyl,CC(C)(C)CC(=O)NCC(F)(F)F,CC(C)(C)CC(=O)[N]CC(F)(F)F + [H],458
H,CC(=O)NCC(F)(F)F,CC(=O)[N]CC(F)(F)F + [H],455
acetyl,CC(=O)CC(=O)NCC(F)(F)F,CC(=O)CC(=O)[N]CC(F)(F)F + [H],469
propynyl,CC#CCC(=O)NCC(F)(F)F,CC#CCC(=O)[N]CC(F)(F)F + [H],466
bromo,O=C(CBr)NCC(F)(F)F,O=C(CBr)[N]CC(F)(F)F + [H],463
trifluoromethyl,O=C(CC(F)(F)F)NCC(F)(F)F,O=C(CC(F)(F)F)[N]CC(F)(F)F + [H],461
ethynyl,C#CCC(=O)NCC(F)(F)F,C#CCC(=O)[N]CC(F)(F)F + [H],466
mercapto,O=C(CS)NCC(F)(F)F,O=C(CS)[N]CC(F)(F)F + [H],461
ethyl,CCCC(=O)NCC(F)(F)F,CCCC(=O)[N]CC(F)(F)F + [H],456
vinyl,C=CCC(=O)NCC(F)(F)F,C=CCC(=O)[N]CC(F)(F)F + [H],461
dimethylamino,CN(C)CC(=O)NCC(F)(F)F,CN(C)CC(=O)[N]CC(F)(F)F + [H],472

## Deprotonation enthalpy

substituent,molecule,product,deprotonation enthalpy (kJ/mol)
acetamido,CC(=O)NCC(N)=O,CC(=O)N[CH-]C(N)=O,1525
ethynyl,C#CCC(N)=O,C#C[CH-]C(N)=O,1489
cyano,N#CCC(N)=O,N#C[CH-]C(N)=O,1437
dihydroxyboryl,NC(=O)CB(O)O,NC(=O)[CH-]B(O)O,1481
carboxy,NC(=O)CC(=O)O,NC(=O)[CH-]C(=O)O,1420
trimethylsilyl,C[Si](C)(C)CC(N)=O,C[Si](C)(C)[CH-]C(N)=O,1520
2-hydroxyethyl,NC(=O)CCCO,NC(=O)[CH-]CCO,1524
4-nitrophenyl,NC(=O)Cc1ccc([N+](=O)[O-])cc1,NC(=O)[CH-]c1ccc([N+](=O)[O-])cc1,1411
trifluoromethyl,NC(=O)CC(F)(F)F,NC(=O)[CH-]C(F)(F)F,1484
phenyl,NC(=O)Cc1ccccc1,NC(=O)[CH-]c1ccccc1,1494
dimethylamino,CN(C)CC(N)=O,CN(C)[CH-]C(N)=O,1572
tert-butyl,CC(C)(C)CC(N)=O,CC(C)(C)[CH-]C(N)=O,1559